## Calculated bond lengths and angles of C[C@@H]1CNC[C@H](N(C)C)C1 (gas phase, atoms numbered as in the SMILES, hydrogens last)

| bond | length (Å) |
| --- | --- |
| C1-C2 | 1.520 |
| C2-C3 | 1.518 |
| C3-N4 | 1.454 |
| N4-C5 | 1.456 |
| C5-C6 | 1.527 |
| C6-N7 | 1.466 |
| N7-C8 | 1.455 |
| N7-C9 | 1.455 |
| C6-C10 | 1.528 |
| C10-C2 | 1.527 |

| angle | value (degrees) |
| --- | --- |
| C1-C2-C3 | 111.5 |
| C1-C2-C10 | 110.9 |
| C3-C2-C10 | 109.7 |
| C2-C3-N4 | 108.9 |
| C3-N4-C5 | 111.6 |
| N4-C5-C6 | 109.9 |
| C5-C6-N7 | 110.6 |
| C5-C6-C10 | 108.7 |
| N7-C6-C10 | 111.1 |
| C6-N7-C8 | 111.6 |
| C6-N7-C9 | 111.5 |
| C8-N7-C9 | 108.5 |
| C6-C10-C2 | 112.9 |